# Computed enthalpies of homolysis (gas phase, 298.15 K, from a machine-learned potential, ±0.02 eV)

## Cc1ccc(C=CC=CC=O)cc1

bond: radicals formed | enthalpy of homolysis (eV)
C-C: [CH]=Cc1ccc(C)cc1 + [CH]=CC=O | 5.199
C-C: Cc1cc[c]cc1 + [CH]=CC=CC=O | 5.174
C-H: Cc1ccc(C=CC=[C]C=O)cc1 + hydrogen atom ([H]) | 4.916
C-H: Cc1[c]cc(C=CC=CC=O)cc1 + hydrogen atom ([H]) | 4.879
C-H: Cc1c[c]c(C=CC=CC=O)cc1 + hydrogen atom ([H]) | 4.856
C-H: Cc1ccc([C]=CC=CC=O)cc1 + hydrogen atom ([H]) | 4.577
C-C: methyl radical ([CH3]) + O=CC=CC=Cc1cc[c]cc1 | 4.502
C-H: Cc1ccc(C=[C]C=CC=O)cc1 + hydrogen atom ([H]) | 4.339
C-C: [CH]=CC=Cc1ccc(C)cc1 + formyl radical ([CH]=O) | 4.317
C-H: Cc1ccc(C=C[C]=CC=O)cc1 + hydrogen atom ([H]) | 4.280
C-H: Cc1ccc(C=CC=C[C]=O)cc1 + hydrogen atom ([H]) | 3.915
C-H: [CH2]c1ccc(C=CC=CC=O)cc1 + hydrogen atom ([H]) | 3.783

## Cc1ccc(C=CC=CF)cc1

C-F: [CH]=CC=Cc1ccc(C)cc1 + fluorine atom ([F]) | 5.400
C-C: [CH]=Cc1ccc(C)cc1 + [CH]=CF | 5.224
C-C: Cc1cc[c]cc1 + [CH]=CC=CF | 5.135
C-H: Cc1ccc(C=CC=[C]F)cc1 + hydrogen atom ([H]) | 4.931
C-H: Cc1c[c]c(C=CC=CF)cc1 + hydrogen atom ([H]) | 4.889
C-H: Cc1[c]cc(C=CC=CF)cc1 + hydrogen atom ([H]) | 4.876
C-H: Cc1ccc([C]=CC=CF)cc1 + hydrogen atom ([H]) | 4.570
C-C: methyl radical ([CH3]) + FC=CC=Cc1cc[c]cc1 | 4.491
C-H: Cc1ccc(C=[C]C=CF)cc1 + hydrogen atom ([H]) | 4.484
C-H: Cc1ccc(C=C[C]=CF)cc1 + hydrogen atom ([H]) | 4.393
C-H: [CH2]c1ccc(C=CC=CF)cc1 + hydrogen atom ([H]) | 3.791

## ClC=CC=Cc1ccc(Cl)cc1

C-C: [CH]=CC=CCl + Clc1cc[c]cc1 | 5.181
C-C: [CH]=CCl + [CH]=Cc1ccc(Cl)cc1 | 5.144
C-H: ClC=CC=Cc1c[c]c(Cl)cc1 + hydrogen atom ([H]) | 4.966
C-H: ClC=CC=Cc1[c]cc(Cl)cc1 + hydrogen atom ([H]) | 4.891
C-H: Cl[C]=CC=Cc1ccc(Cl)cc1 + hydrogen atom ([H]) | 4.763
C-H: ClC=CC=[C]c1ccc(Cl)cc1 + hydrogen atom ([H]) | 4.586
C-H: ClC=C[C]=Cc1ccc(Cl)cc1 + hydrogen atom ([H]) | 4.409
C-H: ClC=[C]C=Cc1ccc(Cl)cc1 + hydrogen atom ([H]) | 4.331
C-Cl: ClC=CC=Cc1cc[c]cc1 + chlorine atom ([Cl]) | 4.214
C-Cl: chlorine atom ([Cl]) + [CH]=CC=Cc1ccc(Cl)cc1 | 4.175

## Clc1ccc(C=CC=CBr)cc1

C-C: Clc1cc[c]cc1 + [CH]=CC=CBr | 5.160
C-C: [CH]=Cc1ccc(Cl)cc1 + [CH]=CBr | 5.063
C-H: Clc1[c]cc(C=CC=CBr)cc1 + hydrogen atom ([H]) | 4.961
C-H: Clc1c[c]c(C=CC=CBr)cc1 + hydrogen atom ([H]) | 4.877
C-H: Clc1ccc(C=CC=[C]Br)cc1 + hydrogen atom ([H]) | 4.749
C-H: Clc1ccc([C]=CC=CBr)cc1 + hydrogen atom ([H]) | 4.577
C-H: Clc1ccc(C=[C]C=CBr)cc1 + hydrogen atom ([H]) | 4.410
C-H: Clc1ccc(C=C[C]=CBr)cc1 + hydrogen atom ([H]) | 4.266
C-Cl: chlorine atom ([Cl]) + BrC=CC=Cc1cc[c]cc1 | 4.214
C-Br: [CH]=CC=Cc1ccc(Cl)cc1 + bromine atom ([Br]) | 3.540

## FC(F)(F)C=CC=CC1CC1

C-C: [CH]=CC(F)(F)F + [CH]=CC1CC1 | 5.135
C-H: FC(F)(F)[C]=CC=CC1CC1 + hydrogen atom ([H]) | 4.959
C-C: [CH]=CC=CC(F)(F)F + [CH]1CC1 | 4.846
C-C: F[C](F)F + [CH]=CC=CC1CC1 | 4.835
C-F: fluorine atom ([F]) + F[C](F)C=CC=CC1CC1 | 4.764
C-H: FC(F)(F)C=CC=CC1[CH]C1 + hydrogen atom ([H]) | 4.708
C-H: FC(F)(F)C=CC=[C]C1CC1 + hydrogen atom ([H]) | 4.657
C-H: FC(F)(F)C=C[C]=CC1CC1 + hydrogen atom ([H]) | 4.472
C-H: FC(F)(F)C=[C]C=CC1CC1 + hydrogen atom ([H]) | 4.376
C-H: FC(F)(F)C=CC=C[C]1CC1 + hydrogen atom ([H]) | 3.880

## FC(F)(F)C=CC=Cc1ccc(Cl)cc1

C-C: [CH]=CC(F)(F)F + [CH]=Cc1ccc(Cl)cc1 | 5.168
C-C: [CH]=CC=CC(F)(F)F + Clc1cc[c]cc1 | 5.159
C-H: FC(F)(F)C=CC=Cc1c[c]c(Cl)cc1 + hydrogen atom ([H]) | 4.965
C-H: FC(F)(F)[C]=CC=Cc1ccc(Cl)cc1 + hydrogen atom ([H]) | 4.961
C-H: FC(F)(F)C=CC=Cc1[c]cc(Cl)cc1 + hydrogen atom ([H]) | 4.912
C-C: F[C](F)F + [CH]=CC=Cc1ccc(Cl)cc1 | 4.787
C-F: fluorine atom ([F]) + F[C](F)C=CC=Cc1ccc(Cl)cc1 | 4.669
C-H: FC(F)(F)C=CC=[C]c1ccc(Cl)cc1 + hydrogen atom ([H]) | 4.581
C-H: FC(F)(F)C=C[C]=Cc1ccc(Cl)cc1 + hydrogen atom ([H]) | 4.466
C-H: FC(F)(F)C=[C]C=Cc1ccc(Cl)cc1 + hydrogen atom ([H]) | 4.289
C-Cl: FC(F)(F)C=CC=Cc1cc[c]cc1 + chlorine atom ([Cl]) | 4.210

## FC(F)(F)OC=CC=CCCl

C-F: fluorine atom ([F]) + F[C](F)OC=CC=CCCl | 5.542
C-C: [CH]=COC(F)(F)F + [CH]=CCCl | 5.223
C-H: FC(F)(F)O[C]=CC=CCCl + hydrogen atom ([H]) | 4.912
C-O: [O]C(F)(F)F + [CH]=CC=CCCl | 4.782
C-H: FC(F)(F)OC=CC=[C]CCl + hydrogen atom ([H]) | 4.764
C-H: FC(F)(F)OC=[C]C=CCCl + hydrogen atom ([H]) | 4.540
C-H: FC(F)(F)OC=C[C]=CCCl + hydrogen atom ([H]) | 4.463
C-C: [CH]=CC=COC(F)(F)F + [CH2]Cl | 4.348
C-H: FC(F)(F)OC=CC=C[CH]Cl + hydrogen atom ([H]) | 3.445
C-O: F[C](F)F + [O]C=CC=CCCl | 3.092
C-Cl: [CH2]C=CC=COC(F)(F)F + chlorine atom ([Cl]) | 2.763

## FC(F)(F)OC=CC=Cc1ccncc1

C-F: fluorine atom ([F]) + F[C](F)OC=CC=Cc1ccncc1 | 5.557
C-C: [CH]=COC(F)(F)F + [CH]=Cc1ccncc1 | 5.232
C-C: [CH]=CC=COC(F)(F)F + [c]1ccncc1 | 5.102
C-H: FC(F)(F)OC=CC=Cc1[c]cncc1 + hydrogen atom ([H]) | 4.942
C-H: FC(F)(F)O[C]=CC=Cc1ccncc1 + hydrogen atom ([H]) | 4.913
C-O: [O]C(F)(F)F + [CH]=CC=Cc1ccncc1 | 4.784
C-H: FC(F)(F)OC=CC=Cc1c[c]ncc1 + hydrogen atom ([H]) | 4.679
C-H: FC(F)(F)OC=CC=[C]c1ccncc1 + hydrogen atom ([H]) | 4.612
C-H: FC(F)(F)OC=C[C]=Cc1ccncc1 + hydrogen atom ([H]) | 4.456
C-H: FC(F)(F)OC=[C]C=Cc1ccncc1 + hydrogen atom ([H]) | 4.421
C-O: F[C](F)F + [O]C=CC=Cc1ccncc1 | 2.969